**Conformers, calculated (isolated molecules, atoms numbered as in the SMILES, hydrogens last, ±0.004 eV)**

**CC/C=C\C=C/OC**

conformer  shape                                                  ΔE (eV)
1          C1-C2-C3-C4 -116°; C3-C4-C5-C6 179°; C5-C6-O7-C8 173°  0.000
2          C1-C2-C3-C4 117°; C3-C4-C5-C6 -49°; C5-C6-O7-C8 166°   0.122
3          C1-C2-C3-C4 137°; C3-C4-C5-C6 47°; C5-C6-O7-C8 168°    0.123
4          C1-C2-C3-C4 109°; C3-C4-C5-C6 176°; C5-C6-O7-C8 -4°    0.131
5          C1-C2-C3-C4 0°; C3-C4-C5-C6 179°; C5-C6-O7-C8 173°     0.139

**CC/C=C/C=C/OC(C)=O**

conformer  shape                                                                    ΔE (eV)
1          C1-C2-C3-C4 119°; C3-C4-C5-C6 180°; C5-C6-O7-C8 -180°; C6-O7-C8-C9 180°  0.000
2          C1-C2-C3-C4 0°; C3-C4-C5-C6 -180°; C5-C6-O7-C8 179°; C6-O7-C8-C9 -180°   0.006
3          C1-C2-C3-C4 -121°; C3-C4-C5-C6 36°; C5-C6-O7-C8 -179°; C6-O7-C8-C9 179°  0.126
4          C1-C2-C3-C4 117°; C3-C4-C5-C6 36°; C5-C6-O7-C8 -180°; C6-O7-C8-C9 179°   0.127
5          C1-C2-C3-C4 0°; C3-C4-C5-C6 -180°; C5-C6-O7-C8 0°; C6-O7-C8-C9 180°      0.151